Vibrations, calculated (gas phase, harmonic)

CC[C@@]1(NC(=O)CSC)C[C@H]1C(F)(F)F, C9H14F3NOS

Vibrational wavenumbers, cm⁻¹: 20, 43, 56, 71, 75, 94, 118, 148, 172, 180, 193, 232, 252, 261, 295, 322, 368, 413, 437, 461, 520, 533, 565, 578, 631, 662, 698, 730, 758, 796, 805, 813, 881, 908, 954, 973, 980, 993, 1014, 1035, 1049, 1080, 1090, 1116, 1134, 1172, 1177, 1185, 1255, 1264, 1278, 1307, 1312, 1341, 1362, 1390, 1421, 1447, 1456, 1476, 1487, 1499, 1511, 1513, 1518, 1541, 1750, 3040, 3044, 3053, 3067, 3105, 3125, 3130, 3132, 3134, 3151, 3164, 3193, 3262, 3572
Zero-point energy: 6.221 eV
Entropy at 298.15 K (vibrations below 60 cm^-1 counted as 60): 546.7 J/(mol K)
Rotational constants (GHz): 1.011, 0.267, 0.253

CC[C@@]1(NC(=O)c2cccnn2)S[C@H]1Cl, C9H10ClN3OS

Vibrational wavenumbers, cm⁻¹: 24, 38, 65, 75, 94, 135, 164, 168, 197, 248, 263, 293, 319, 372, 376, 421, 446, 492, 554, 572, 629, 640, 670, 730, 736, 755, 773, 810, 852, 880, 924, 978, 1003, 1024, 1032, 1039, 1065, 1084, 1100, 1114, 1159, 1179, 1206, 1227, 1255, 1288, 1307, 1343, 1386, 1417, 1421, 1467, 1484, 1508, 1514, 1541, 1602, 1628, 1743, 3040, 3048, 3108, 3125, 3130, 3198, 3199, 3213, 3227, 3590
Zero-point energy: 5.065 eV
Entropy at 298.15 K (vibrations below 60 cm^-1 counted as 60): 509.6 J/(mol K)
Rotational constants (GHz): 0.992, 0.249, 0.231

CC[C@@]1(NC(=O)c2cnncn2)CCS[C@@H]1Cl, C10H13ClN4OS

Vibrational wavenumbers, cm⁻¹: 21, 35, 46, 68, 81, 112, 156, 158, 186, 190, 216, 257, 282, 300, 327, 347, 366, 410, 434, 481, 510, 529, 601, 607, 666, 702, 717, 739, 747, 771, 788, 810, 824, 880, 897, 950, 954, 991, 997, 1010, 1015, 1032, 1064, 1065, 1104, 1129, 1137, 1175, 1190, 1222, 1232, 1240, 1268, 1276, 1309, 1316, 1327, 1354, 1364, 1381, 1423, 1469, 1486, 1494, 1507, 1509, 1510, 1554, 1570, 1607, 1742, 3044, 3065, 3068, 3079, 3107, 3123, 3126, 3129, 3141, 3146, 3212, 3227, 3556
Zero-point energy: 6.339 eV
Entropy at 298.15 K (vibrations below 60 cm^-1 counted as 60): 541.6 J/(mol K)
Rotational constants (GHz): 0.789, 0.221, 0.197

CC[C@@]1(NC(=O)c2cnncn2)CCS[C@H]1Cl, C10H13ClN4OS

Vibrational wavenumbers, cm⁻¹: 29, 35, 67, 76, 95, 112, 143, 153, 197, 212, 220, 249, 288, 290, 331, 351, 369, 405, 442, 470, 499, 558, 570, 594, 663, 705, 723, 738, 753, 781, 789, 818, 824, 882, 909, 949, 956, 980, 990, 1001, 1006, 1028, 1065, 1068, 1115, 1129, 1132, 1178, 1189, 1208, 1228, 1245, 1270, 1276, 1299, 1317, 1332, 1354, 1360, 1382, 1419, 1469, 1485, 1497, 1503, 1508, 1514, 1557, 1569, 1607, 1744, 3042, 3073, 3077, 3078, 3107, 3117, 3124, 3128, 3131, 3143, 3214, 3226, 3561
Zero-point energy: 6.341 eV
Entropy at 298.15 K (vibrations below 60 cm^-1 counted as 60): 538.0 J/(mol K)
Rotational constants (GHz): 0.773, 0.220, 0.204